## Computed conformers (gas phase, atoms numbered as in the SMILES, hydrogens last, from a machine-learned potential, ±0.4 kJ/mol)

### CC(=O)c1[nH]nnc1OCSCO

conformer  shape                                                                                                                              relative energy (kJ/mol)
1          C1-C2-C4-N5 179°; N7-C8-O9-C10 -4°; C8-O9-C10-S11 -88°; O9-C10-S11-C12 86°; C10-S11-C12-O13 46°; hydrogen bond O13-H···N7 1.99 Å   0.0
2          C1-C2-C4-N5 -179°; N7-C8-O9-C10 4°; C8-O9-C10-S11 80°; O9-C10-S11-C12 -111°; C10-S11-C12-O13 90°; hydrogen bond O13-H···N7 1.96 Å  3.4
3          C1-C2-C4-N5 -179°; N7-C8-O9-C10 12°; C8-O9-C10-S11 75°; O9-C10-S11-C12 75°; C10-S11-C12-O13 65°                                    10.0
4          C1-C2-C4-N5 179°; N7-C8-O9-C10 25°; C8-O9-C10-S11 69°; O9-C10-S11-C12 63°; C10-S11-C12-O13 -80°                                    12.0
5          C1-C2-C4-N5 178°; N7-C8-O9-C10 -13°; C8-O9-C10-S11 -176°; O9-C10-S11-C12 75°; C10-S11-C12-O13 -72°                                 18.1

### O=C(Nc1ccccn1)c1ccccc1CO

conformer  shape                                                                                                                             relative energy (kJ/mol)
1          O1-C2-N3-C4 1°; C2-N3-C4-C5 5°; O1-C2-C10-C11 -139°; C14-C15-C16-O17 101°; C15-C16-O17-H29 68°; hydrogen bond O17-H···O1 1.95 Å   0.0
2          O1-C2-N3-C4 6°; C2-N3-C4-C5 -7°; O1-C2-C10-C11 34°; C14-C15-C16-O17 100°; C15-C16-O17-H29 170°; hydrogen bond N3-H···O17 1.89 Å   7.6
3          O1-C2-N3-C4 -1°; C2-N3-C4-C5 -5°; O1-C2-C10-C11 142°; C14-C15-C16-O17 130°; C15-C16-O17-H29 84°; hydrogen bond O17-H···O1 2.02 Å  7.9
4          O1-C2-N3-C4 2°; C2-N3-C4-C5 4°; O1-C2-C10-C11 -142°; C14-C15-C16-O17 -12°; C15-C16-O17-H29 174°                                   14.0

### CN(C)/C(CF)=N/O

conformer  shape                                                   relative energy (kJ/mol)
1          C1-N2-C4-C5 -44°; N2-C4-C5-F6 86°; C4-N7-O8-H17 -179°   0.0
2          C1-N2-C4-C5 -54°; N2-C4-C5-F6 -116°; C4-N7-O8-H17 -38°  26.8

### N[C@@]1(CCO)CCc2[nH]c(OCCC(F)F)nc2S1

conformer  shape                                                                                                                            relative energy (kJ/mol)
1          H20-N1-C2-C3 -75°; N1-C2-C3-C4 -59°; C2-C3-C4-O5 68°; C3-C4-O5-H26 -48°; N9-C10-O11-C12 180°; hydrogen bond O5-H···N1 2.00 Å     0.0
2          H20-N1-C2-C3 -61°; N1-C2-C3-C4 -53°; C2-C3-C4-O5 69°; C3-C4-O5-H26 -60°; N9-C10-O11-C12 -179°; hydrogen bond O5-H···N1 2.07 Å    6.2
3          H20-N1-C2-C3 175°; N1-C2-C3-C4 -61°; C2-C3-C4-O5 64°; C3-C4-O5-H26 58°; N9-C10-O11-C12 178°; hydrogen bond N1-H···O5 2.14 Å      6.9
4          H20-N1-C2-C3 174°; N1-C2-C3-C4 -71°; C2-C3-C4-O5 61°; C3-C4-O5-H26 -172°; N9-C10-O11-C12 -177°; hydrogen bond N1-H···O5 2.09 Å   7.2
5          H20-N1-C2-C3 -173°; N1-C2-C3-C4 76°; C2-C3-C4-O5 -60°; C3-C4-O5-H26 -176°; N9-C10-O11-C12 -180°; hydrogen bond N1-H···O5 2.11 Å  10.3

### CO/C(CCN)=N\C[S@@](C)=O

conformer  shape                                                                                      relative energy (kJ/mol)
1          C1-O2-C3-C4 3°; O2-C3-C4-C5 -175°; C3-C4-C5-N6 67°; C4-C5-N6-H19 -75°; C3-N7-C8-S9 180°    0.0
2          C1-O2-C3-C4 -40°; O2-C3-C4-C5 98°; C3-C4-C5-N6 -178°; C4-C5-N6-H19 -66°; C3-N7-C8-S9 -82°  1.9
3          C1-O2-C3-C4 9°; O2-C3-C4-C5 -163°; C3-C4-C5-N6 66°; C4-C5-N6-H19 168°; C3-N7-C8-S9 144°    4.1
4          C1-O2-C3-C4 0°; O2-C3-C4-C5 -179°; C3-C4-C5-N6 -178°; C4-C5-N6-H19 -71°; C3-N7-C8-S9 85°   6.7
5          C1-O2-C3-C4 -2°; O2-C3-C4-C5 179°; C3-C4-C5-N6 -178°; C4-C5-N6-H19 171°; C3-N7-C8-S9 175°  7.4

### C(=C\c1nnon1)/c1ccccc1

conformer  shape                               relative energy (kJ/mol)
1          C1-C2-C3-N4 1°; C2-C1-C8-C9 -178°   0.0
2          C1-C2-C3-N4 177°; C2-C1-C8-C9 177°  5.1